Computed positions (Å), relaxed molecules. Atoms in the order of the SMILES, hydrogens last

C=CCC[C@@H](O)c1ccc(OC)cc1

Angles: C1–C2–C3 125°, C2–C3–C4 113°, C3–C4–C5 113°, C4–C5–O6 106°, C4–C5–C7 113°, O6–C5–C7 112°, C5–C7–C8 121°, C5–C7–C14 121°, C8–C7–C14 118°, C7–C8–C9 121°, C8–C9–C10 120°, C9–C10–O11 116°, C9–C10–C13 120°, O11–C10–C13 125°, C10–O11–C12 117°, C10–C13–C14 119°, C7–C14–C13 122°

atom x y z
C1 1.941 -2.793 -0.533
C2 1.913 -2.603 0.785
C3 1.942 -1.264 1.455
C4 0.761 -1.042 2.397
C5 -0.586 -1.040 1.690
O6 -1.561 -0.897 2.722
C7 -0.704 0.053 0.660
C8 -0.699 1.399 1.045
C9 -0.792 2.408 0.105
C10 -0.894 2.092 -1.254
O11 -0.983 3.153 -2.098
C12 -1.099 2.864 -3.477
C13 -0.903 0.762 -1.656
C14 -0.810 -0.244 -0.691
H15 1.929 -3.786 -0.961
H16 1.986 -1.955 -1.217
H17 1.863 -3.468 1.441
H18 2.862 -1.181 2.039
H19 1.971 -0.477 0.698
H20 0.875 -0.089 2.916
H21 0.735 -1.821 3.161
H22 -0.719 -2.002 1.183
H23 -2.419 -0.806 2.302
H24 -0.632 1.651 2.096
H25 -0.791 3.448 0.395
H26 -1.995 2.277 -3.682
H27 -1.171 3.823 -3.979
H28 -0.222 2.326 -3.842
H29 -0.987 0.491 -2.697
H30 -0.816 -1.279 -1.007

NCCON=O

Angles: N1–C2–C3 115°, C2–C3–O4 110°, C3–O4–N5 110°, O4–N5–O6 111°

atom x y z
N1 -0.782 -0.577 1.353
C2 -0.315 0.713 0.875
C3 0.624 0.666 -0.317
O4 -0.038 0.085 -1.446
N5 0.471 -1.215 -1.692
O6 -0.088 -1.723 -2.587
H7 -0.004 -1.183 1.579
H8 -1.322 -1.044 0.637
H9 0.200 1.225 1.690
H10 -1.185 1.318 0.620
H11 1.510 0.069 -0.095
H12 0.932 1.667 -0.616